Enthalpies of homolysis, calculated (isolated molecules, 298.15 K, machine-learned potential, ±0.4 kcal/mol)

CC#CC(C)C

bond: radicals formed, enthalpy of homolysis (kcal/mol)
C-C: CC#C[CH]C + methyl radical ([CH3]), 77.6
C-H: CC#C[C](C)C + hydrogen atom ([H]), 86.4
C-H: [CH2]C#CC(C)C + hydrogen atom ([H]), 90.7
C-H: [CH2]C(C)C#CC + hydrogen atom ([H]), 102.6
C-C: [C]#CC + isopropyl radical (C[CH]C), 122.4
C-C: methyl radical ([CH3]) + [C]#CC(C)C, 125.0

CC#CC(F)(F)F

C-H: [CH2]C#CC(F)(F)F + hydrogen atom ([H]), 92.7
C-F: CC#C[C](F)F + fluorine atom ([F]), 118.7
C-C: [C]#CC + F[C](F)F, 126.2
C-C: methyl radical ([CH3]) + [C]#CC(F)(F)F, 129.4

propynylcyclobutane (CC#CC1CCC1)

C-H: CC#C[C]1CCC1 + hydrogen atom ([H]), 88.3
C-H: [CH2]C#CC1CCC1 + hydrogen atom ([H]), 90.6
C-H: CC#CC1C[CH]C1 + hydrogen atom ([H]), 100.4
C-H: CC#CC1[CH]CC1 + hydrogen atom ([H]), 101.4
C-C: methyl radical ([CH3]) + [C]#CC1CCC1, 125.0
C-C: [C]#CC + [CH]1CCC1, 125.4

propynyloxirane (CC#CC1CO1)

C-H: [CH2]C#CC1CO1 + hydrogen atom ([H]), 90.7
C-H: CC#C[C]1CO1 + hydrogen atom ([H]), 97.2
C-H: CC#CC1[CH]O1 + hydrogen atom ([H]), 103.6
C-C: methyl radical ([CH3]) + [C]#CC1CO1, 126.4
C-C: [C]#CC + [CH]1CO1, 128.2

CC#CC=O

C-H: CC#C[C]=O + hydrogen atom ([H]), 87.8
C-H: [CH2]C#CC=O + hydrogen atom ([H]), 90.1
C-C: [C]#CC + formyl radical ([CH]=O), 115.1
C-C: methyl radical ([CH3]) + [C]#CC=O, 126.9

CC#CCCF

C-C: [CH2]C#CC + [CH2]F, 80.5
C-H: CC#C[CH]CF + hydrogen atom ([H]), 90.0
C-H: [CH2]C#CCCF + hydrogen atom ([H]), 91.2
C-H: CC#CC[CH]F + hydrogen atom ([H]), 100.6
C-F: [CH2]CC#CC + fluorine atom ([F]), 113.7
C-C: [C]#CC + [CH2]CF, 125.0
C-C: methyl radical ([CH3]) + [C]#CCCF, 125.8

CC#CCCl

C-Cl: [CH2]C#CC + chlorine atom ([Cl]), 70.1
C-H: CC#C[CH]Cl + hydrogen atom ([H]), 86.9
C-H: [CH2]C#CCCl + hydrogen atom ([H]), 91.2
C-C: [C]#CC + [CH2]Cl, 120.0
C-C: methyl radical ([CH3]) + [C]#CCCl, 126.8

CC#CCF

C-H: CC#C[CH]F + hydrogen atom ([H]), 88.8
C-H: [CH2]C#CCF + hydrogen atom ([H]), 91.4
C-F: [CH2]C#CC + fluorine atom ([F]), 98.0
C-C: [C]#CC + [CH2]F, 123.1
C-C: methyl radical ([CH3]) + [C]#CCF, 126.8